# Heats of reaction, computed (isolated molecules, 298.15 K, from a machine-learned potential, ±0.7 kcal/mol)

reaction: ΔH (kcal/mol)
- CP(C)(=O)CC(=O)OCC(N)=O + ClCl = CP(C)(=O)C(Cl)C(=O)OCC(N)=O + Cl: -23.5
- CP(C)(=O)CC(=O)OCCc1ccccc1 + C = CCP(C)(C)=O + O=COCCc1ccccc1: 11.5
- CP(C)(=O)CC(=O)OC[N+](=O)[O-] + C = CC(=O)OC[N+](=O)[O-] + CP(C)(C)=O: 1.9
- CP(C)CC(=O)OCCO = CP(C)CC(=O)OCC=O + [H][H]: 20.4